**Geometry of CCO[C@@]1(CN[C@H]2CSCS2)C[C@@H](/C=C\c2cccs2)CN1, C16H24N2OS3, calculated (isolated molecules, Å, at the energy minimum)**

46
C16H24N2OS3
C 3.8914 -1.3689 -0.4443
C 3.3355 -0.8530 0.8696
O 2.4571 0.2569 0.7484
C 1.1610 0.0439 0.1821
C 0.2794 1.0321 0.9382
N 0.1329 0.5974 2.3156
C -0.7285 1.4234 3.1122
C -0.8393 0.8808 4.5279
S 0.6906 1.3028 5.3834
C 0.5585 3.0432 4.9366
S -0.2013 3.1924 3.2869
C 1.1214 0.3285 -1.3257
C -0.0119 -0.5604 -1.8422
C 0.0572 -0.8284 -3.3069
C -0.9622 -0.8455 -4.1789
C -2.3754 -0.6458 -3.8703
C -3.1074 -0.9963 -2.7612
C -4.4774 -0.6370 -2.8587
C -4.7737 -0.0235 -4.0428
S -3.3917 0.1157 -5.0386
C 0.1831 -1.8080 -0.9650
N 0.6881 -1.3207 0.3185
H 4.6689 -2.1064 -0.2417
H 3.1216 -1.8542 -1.0411
H 4.3309 -0.5582 -1.0245
H 2.8386 -1.6623 1.4041
H 4.1474 -0.4732 1.4882
H 0.7283 2.0289 0.8607
H -0.7095 1.0617 0.4724
H 1.0545 0.5657 2.7416
H -1.7116 1.4666 2.6413
H -1.6884 1.3234 5.0461
H -0.9348 -0.2031 4.5138
H -0.0527 3.5766 5.6607
H 1.5595 3.4655 4.9151
H 0.9677 1.3874 -1.5292
H 2.0688 0.0342 -1.7754
H -0.9714 -0.1020 -1.5964
H 1.0502 -1.0191 -3.7027
H -0.7295 -1.0085 -5.2247
H -2.6856 -1.5298 -1.9236
H -5.2103 -0.8352 -2.0921
H -5.7260 0.3489 -4.3795
H -0.7349 -2.3804 -0.8329
H 0.9136 -2.4732 -1.4360
H 0.0174 -1.3832 1.0709

Rotational constants (GHz): 0.325, 0.098, 0.082